**Tautomeric equilibria (computed, isolated molecules, 298.15 K, from a machine-learned potential, ±2 kJ/mol)**

tautomer A: tautomer B | ΔH (A to B) (kJ/mol) | ΔG (A to B) (kJ/mol)
C=CCNC(=O)C(N)SC: C=CCNC(O)=C(N)SC | 81 | 80
C=CCNC(=O)C(N)SC: C=CCNC(O)C(=N)SC | 83 | 84
C=CCNC(=O)C(N)SC: C=CCN=C(O)C(N)SC | 59 | 59
COC(=O)CC(=O)c1cccc(OC)c1: COC(=O)C=C(O)c1cccc(OC)c1 | -8 | -5
CC(=O)CC(=O)CC(C)(C)C: CC(O)=CC(=O)CC(C)(C)C | -15 | -11
CC(=O)CC(=O)CC(C)(C)C: CC(=O)C=C(O)CC(C)(C)C | -14 | -13
CC(=O)CC(=O)CC(C)(C)C: CC(=O)CC(O)=CC(C)(C)C | 40 | 42
CC(=O)CC(=O)CC(C)(C)C: C=C(O)CC(O)=CC(C)(C)C | 93 | 96
CC(=O)Nc1ccc(C)cc1: C=C(O)Nc1ccc(C)cc1 | 101 | 104
CC(=O)Nc1ccc(C)cc1: CC(O)=Nc1ccc(C)cc1 | 44 | 46
[N-]=[N+]=CC(=O)Cc1ccncc1: [N-]=[N+]=CC(=O)C=C1C=CNC=C1 | 42 | 41
[N-]=[N+]=CC(=O)Cc1ccncc1: [N-]=[N+]=CC(O)=Cc1ccncc1 | 46 | 46
C#CC1CC(O)C(=O)O1: C#CC1C=C(O)C(O)O1 | 91 | 90
C#CC1CC(O)C(=O)O1: C#CC1CC(O)=C(O)O1 | 113 | 110
C#CC1CC(O)C(=O)O1: C#CC1CC(=O)C(O)O1 | 57 | 55
O=C1CCC(c2ccccc2)CC1S: OC1CCC(c2ccccc2)CC1=S | 31 | 33
O=C1CCC(c2ccccc2)CC1S: OC1=CCC(c2ccccc2)CC1S | 34 | 35
O=C1CCC(c2ccccc2)CC1S: OC1=C(S)CC(c2ccccc2)CC1 | 17 | 17
O=C1CCC(c2ccccc2)CC1S: OC1CCC(c2ccccc2)C=C1S | 46 | 47
NC(C(=O)NCCl)c1cccs1: NC(C(O)=NCCl)c1cccs1 | 61 | 61
NC(C(=O)NCCl)c1cccs1: NC(=C(O)NCCl)c1cccs1 | 64 | 65
NC(C(=O)NCCl)c1cccs1: N=C(c1cccs1)C(O)NCCl | 67 | 69